Computed vibrations (isolated molecules, harmonic)

C1CC[C@@H]2CCNCC[C@H]2CC1, C11H21N:

Frequencies (harmonic, cm-1): 81, 100, 168, 173, 220, 268, 294, 305, 326, 335, 381, 428, 448, 506, 520, 547, 595, 721, 782, 790, 817, 836, 848, 861, 906, 916, 930, 976, 984, 992, 1042, 1049, 1061, 1072, 1097, 1107, 1118, 1140, 1153, 1165, 1200, 1224, 1241, 1253, 1254, 1282, 1286, 1304, 1320, 1328, 1341, 1351, 1368, 1376, 1381, 1388, 1390, 1394, 1401, 1402, 1406, 1414, 1478, 1489, 1491, 1493, 1495, 1499, 1503, 1510, 1514, 1516, 2980, 2988, 2996, 3013, 3014, 3018, 3019, 3023, 3024, 3028, 3030, 3046, 3055, 3059, 3061, 3063, 3068, 3071, 3072, 3081, 3540
Zero-point energy: 195.3 kcal/mol
Entropy at 298.15 K (vibrations below 60 cm^-1 counted as 60): 424.6 J/(mol K)
Rotational constants (GHz): 1.684, 0.657, 0.517

C1CC[C@@H]2CCNCC[C@@H]2SC1, C10H19NS:

Frequencies (harmonic, cm-1): 79, 106, 150, 210, 224, 231, 262, 285, 314, 345, 347, 379, 438, 481, 508, 533, 575, 664, 689, 762, 779, 815, 827, 851, 885, 894, 931, 967, 982, 1005, 1036, 1043, 1050, 1076, 1097, 1099, 1120, 1143, 1179, 1197, 1207, 1215, 1240, 1256, 1284, 1288, 1295, 1316, 1334, 1345, 1356, 1374, 1376, 1378, 1385, 1389, 1397, 1400, 1410, 1464, 1475, 1482, 1486, 1491, 1495, 1497, 1498, 1516, 2983, 3013, 3015, 3016, 3019, 3020, 3026, 3031, 3032, 3035, 3059, 3064, 3072, 3073, 3075, 3078, 3081, 3096, 3514
Zero-point energy: 178.0 kcal/mol
Entropy at 298.15 K (vibrations below 60 cm^-1 counted as 60): 431.7 J/(mol K)
Rotational constants (GHz): 1.495, 0.568, 0.469

C1CC[C@@H]2CCNCCC[C@@H]2C1, C11H21N:

Frequencies (harmonic, cm-1): 110, 137, 165, 214, 232, 240, 286, 295, 356, 370, 402, 410, 468, 490, 518, 529, 615, 710, 772, 798, 830, 844, 854, 880, 886, 916, 920, 955, 977, 1006, 1014, 1043, 1048, 1080, 1088, 1109, 1115, 1126, 1158, 1182, 1188, 1215, 1223, 1252, 1266, 1280, 1292, 1294, 1312, 1328, 1339, 1356, 1368, 1374, 1381, 1387, 1389, 1396, 1402, 1414, 1420, 1422, 1477, 1480, 1485, 1490, 1492, 1497, 1505, 1508, 1509, 1516, 2936, 2987, 2992, 3009, 3010, 3014, 3015, 3020, 3022, 3029, 3046, 3052, 3057, 3058, 3060, 3066, 3068, 3072, 3075, 3084, 3562
Zero-point energy: 195.3 kcal/mol
Entropy at 298.15 K (vibrations below 60 cm^-1 counted as 60): 417.2 J/(mol K)
Rotational constants (GHz): 1.605, 0.696, 0.564

C1CC[C@@H]2CCNCCC[C@H]2C1, C11H21N:

Frequencies (harmonic, cm-1): 81, 114, 177, 202, 236, 244, 275, 327, 360, 365, 372, 429, 446, 478, 520, 531, 603, 658, 765, 773, 828, 837, 851, 858, 895, 903, 921, 964, 976, 1018, 1025, 1048, 1066, 1068, 1080, 1110, 1120, 1142, 1148, 1178, 1183, 1196, 1237, 1255, 1269, 1283, 1288, 1314, 1317, 1326, 1341, 1353, 1369, 1378, 1380, 1386, 1388, 1392, 1399, 1405, 1412, 1421, 1478, 1485, 1488, 1490, 1491, 1494, 1499, 1506, 1510, 1522, 2966, 3004, 3008, 3012, 3014, 3016, 3017, 3019, 3020, 3024, 3032, 3049, 3054, 3061, 3062, 3067, 3068, 3071, 3077, 3095, 3549
Zero-point energy: 195.2 kcal/mol
Entropy at 298.15 K (vibrations below 60 cm^-1 counted as 60): 421.7 J/(mol K)
Rotational constants (GHz): 1.501, 0.713, 0.558